Computed conformers (gas phase, atoms numbered as in the SMILES, hydrogens last, machine-learned potential, ±0.4 kJ/mol):

**C(#C[C@H]1CCCCN1)[C@H]1CCS[C@H](CCn2ccnc2)C1**

{"conformer": "1", "shape": "S12-C13-C14-C15 42°; C13-C14-C15-N16 -93°; C14-C15-N16-C17 -63°; C2 on C3 equatorial; C1 on C9 equatorial; C14 on C13 axial", "energy_above_the_lowest_kj_per_mol": 0.0}
{"conformer": "2", "shape": "S12-C13-C14-C15 171°; C13-C14-C15-N16 -55°; C14-C15-N16-C17 -65°", "energy_above_the_lowest_kj_per_mol": 3.3}
{"conformer": "3", "shape": "S12-C13-C14-C15 176°; C13-C14-C15-N16 -57°; C14-C15-N16-C17 -62°", "energy_above_the_lowest_kj_per_mol": 9.9}
{"conformer": "4", "shape": "S12-C13-C14-C15 65°; C13-C14-C15-N16 56°; C14-C15-N16-C17 -96°", "energy_above_the_lowest_kj_per_mol": 11.6}
{"conformer": "5", "shape": "S12-C13-C14-C15 173°; C13-C14-C15-N16 -55°; C14-C15-N16-C17 -61°", "energy_above_the_lowest_kj_per_mol": 14.5}

**C(#C[C@H]1CCCCN1)[C@@H]1CCS[C@@H](CCn2ccnc2)C1**

{"conformer": "1", "shape": "S12-C13-C14-C15 -67°; C13-C14-C15-N16 174°; C14-C15-N16-C17 71°; C2 on C3 equatorial; C1 on C9 equatorial; C14 on C13 axial", "energy_above_the_lowest_kj_per_mol": 0.0}
{"conformer": "2", "shape": "S12-C13-C14-C15 -68°; C13-C14-C15-N16 174°; C14-C15-N16-C17 -81°; C2 on C3 equatorial; C1 on C9 equatorial; C14 on C13 axial", "energy_above_the_lowest_kj_per_mol": 0.4}
{"conformer": "3", "shape": "S12-C13-C14-C15 -175°; C13-C14-C15-N16 177°; C14-C15-N16-C17 80°; C2 on C3 equatorial; C1 on C9 equatorial; C14 on C13 axial", "energy_above_the_lowest_kj_per_mol": 5.5}
{"conformer": "4", "shape": "S12-C13-C14-C15 -42°; C13-C14-C15-N16 94°; C14-C15-N16-C17 -117°; C2 on C3 equatorial; C1 on C9 equatorial; C14 on C13 axial", "energy_above_the_lowest_kj_per_mol": 7.4}
{"conformer": "5", "shape": "S12-C13-C14-C15 -65°; C13-C14-C15-N16 -55°; C14-C15-N16-C17 -70°", "energy_above_the_lowest_kj_per_mol": 10.1}

**C#CCCC(=O)C[C@H](O)C(=O)OC**

{"conformer": "1", "shape": "C2-C3-C4-C5 72°; C3-C4-C5-O6 18°; C4-C5-C7-C8 -150°; C5-C7-C8-O9 69°; C7-C8-O9-H22 -132°; hydrogen bond O9-H···O11 2.04 Å", "energy_above_the_lowest_kj_per_mol": 0.0}
{"conformer": "2", "shape": "C2-C3-C4-C5 -179°; C3-C4-C5-O6 -2°; C4-C5-C7-C8 178°; C5-C7-C8-O9 65°; C7-C8-O9-H22 -72°; hydrogen bond O9-H···O6 2.23 Å", "energy_above_the_lowest_kj_per_mol": 2.5}
{"conformer": "3", "shape": "C2-C3-C4-C5 -71°; C3-C4-C5-O6 -21°; C4-C5-C7-C8 169°; C5-C7-C8-O9 67°; C7-C8-O9-H22 -68°; hydrogen bond O9-H···O6 2.18 Å", "energy_above_the_lowest_kj_per_mol": 3.9}
{"conformer": "4", "shape": "C2-C3-C4-C5 179°; C3-C4-C5-O6 5°; C4-C5-C7-C8 -38°; C5-C7-C8-O9 -54°; C7-C8-O9-H22 -117°; hydrogen bond O9-H···O11 2.05 Å", "energy_above_the_lowest_kj_per_mol": 5.8}
{"conformer": "5", "shape": "C2-C3-C4-C5 64°; C3-C4-C5-O6 -107°; C4-C5-C7-C8 -120°; C5-C7-C8-O9 67°; C7-C8-O9-H22 -117°; hydrogen bond O9-H···O11 2.05 Å", "energy_above_the_lowest_kj_per_mol": 6.4}

**NCBCCF**

{"conformer": "1", "shape": "H7-N1-C2-B3 -176°; N1-C2-B3-C4 -1°; C2-B3-C4-C5 155°; B3-C4-C5-F6 -61°", "energy_above_the_lowest_kj_per_mol": 0.0}
{"conformer": "2", "shape": "H7-N1-C2-B3 -164°; N1-C2-B3-C4 -164°; C2-B3-C4-C5 -140°; B3-C4-C5-F6 58°", "energy_above_the_lowest_kj_per_mol": 1.9}
{"conformer": "3", "shape": "H7-N1-C2-B3 -165°; N1-C2-B3-C4 -169°; C2-B3-C4-C5 -2°; B3-C4-C5-F6 178°", "energy_above_the_lowest_kj_per_mol": 2.7}
{"conformer": "4", "shape": "H7-N1-C2-B3 166°; N1-C2-B3-C4 172°; C2-B3-C4-C5 -167°; B3-C4-C5-F6 -175°", "energy_above_the_lowest_kj_per_mol": 4.0}
{"conformer": "5", "shape": "H7-N1-C2-B3 -59°; N1-C2-B3-C4 0°; C2-B3-C4-C5 179°; B3-C4-C5-F6 -180°", "energy_above_the_lowest_kj_per_mol": 6.5}